Computed conformers of C=C(C)[C@H]1C(=O)NC(=O)[C@@H]1OC(F)(F)F (gas phase, atoms numbered as in the SMILES, hydrogens last, machine-learned potential, ±0.1 kcal/mol)

conformer,shape,energy above the lowest (kcal/mol)
1,C1-C2-C4-C5 129°; C8-C10-O11-C12 113°; C10-O11-C12-F13 62°,0.00
2,C1-C2-C4-C5 126°; C8-C10-O11-C12 151°; C10-O11-C12-F13 61°,0.58
3,C1-C2-C4-C5 -109°; C8-C10-O11-C12 106°; C10-O11-C12-F13 64°,0.82
4,C1-C2-C4-C5 -14°; C8-C10-O11-C12 105°; C10-O11-C12-F13 -177°,1.23
5,C1-C2-C4-C5 -97°; C8-C10-O11-C12 76°; C10-O11-C12-F13 165°,1.84